# Electron affinities of radicals (computed, isolated molecules, 298.15 K, ±2 kJ/mol)

radical: anion; electron affinity (kJ/mol)
N#CC=COP([O])(=O)O: N#CC=COP(=O)([O-])O; 502.4
NCC=COP([O])(=O)O: NCC=COP(=O)([O-])O; 416.3
[O]P(=O)(O)OC=CC=O: O=CC=COP(=O)([O-])O; 498.6
[O]P(=O)(O)OC=CCl: O=P([O-])(O)OC=CCl; 467.8